Reaction enthalpies from bond strengths (computed, isolated molecules, 298.15 K, bond dissociation enthalpies in kJ/mol, from a machine-learned potential, ±2 kJ/mol)

CC(C)(N)CC(N)=O + BrBr -> CC(C)(Br)CC(N)=O + NBr; broken C-N in CC(C)(N)CC(N)=O 369.1, Br-Br in BrBr 192.5; formed C-Br in CC(C)(Br)CC(N)=O 294.7, N-Br in NBr 217.8; ΔH 561.6 - 512.5 = 49.1 kJ/mol